Electron affinities of radicals, computed (isolated molecules, 298.15 K, from a machine-learned potential, ±2 kJ/mol)

radical                anion                   electron affinity (kJ/mol)
[CH2]S(=O)(=O)C1CCSO1  [CH2-]S(=O)(=O)C1CCSO1  239.3